Relaxed molecules, computed positions (Å). Atoms in the order of the SMILES, hydrogens last

atom x y z
C1 3.067 -1.428 -1.934
C2 1.931 -1.021 -1.887
C3 0.632 -0.517 -1.792
C4 -0.625 -0.512 -2.157
C5 -0.281 0.420 -1.056
N6 -0.681 0.111 0.287
C7 -0.715 1.049 1.276
C8 -1.061 0.523 2.647
O9 -0.475 2.225 1.074
H10 4.064 -1.792 -1.986
H11 -1.398 -0.924 -2.780
H12 -0.221 1.490 -1.199
H13 -0.837 -0.853 0.524
H14 -0.145 0.446 3.230
H15 -1.541 -0.453 2.618
H16 -1.714 1.238 3.137

SMILES: C#CC1=C[C@H]1NC(C)=O

atom x y z
C1 -4.136 1.508 -1.593
S2 -2.538 1.043 -0.922
O3 -2.704 1.023 0.556
C4 -1.718 2.553 -1.397
C5 -0.395 2.607 -1.607
C6 0.553 1.505 -1.397
C7 1.576 1.277 -2.322
C8 2.438 0.203 -2.145
C9 2.302 -0.635 -1.042
C10 1.314 -0.396 -0.084
C11 1.167 -1.254 1.111
C12 2.273 -1.889 1.682
C13 2.141 -2.690 2.808
C14 0.885 -2.858 3.374
Cl15 0.709 -3.854 4.780
C16 -0.232 -2.236 2.831
C17 -0.086 -1.439 1.704
C18 0.452 0.686 -0.273
H19 -4.474 2.415 -1.094
H20 -4.047 1.655 -2.667
H21 -4.815 0.689 -1.377
H22 -2.342 3.430 -1.528
H23 0.017 3.544 -1.966
H24 1.678 1.921 -3.185
H25 3.213 0.010 -2.872
H26 2.965 -1.481 -0.933
H27 3.258 -1.738 1.260
H28 3.000 -3.171 3.250
H29 -1.201 -2.378 3.285
H30 -0.963 -0.962 1.285
H31 -0.290 0.914 0.480

SMILES: C[S@](=O)/C=C\c1cccc(-c2ccc(Cl)cc2)c1

atom x y z
C1 -4.131 -1.289 0.309
O2 -2.735 -1.530 0.288
C3 -2.102 -0.889 -0.779
O4 -2.142 0.509 -0.685
C5 -1.396 1.010 0.422
C6 0.083 0.779 0.275
C7 0.804 0.092 1.244
C8 2.172 -0.121 1.095
C9 2.848 0.338 -0.031
C10 4.316 0.072 -0.217
C11 2.118 1.026 -1.004
C12 0.757 1.246 -0.854
H13 -4.350 -0.234 0.475
H14 -4.541 -1.879 1.123
H15 -4.589 -1.600 -0.633
H16 -2.597 -1.125 -1.723
H17 -1.074 -1.255 -0.775
H18 -1.752 0.559 1.351
H19 -1.621 2.075 0.447
H20 0.293 -0.289 2.119
H21 2.717 -0.659 1.862
H22 4.472 -0.836 -0.799
H23 4.800 0.890 -0.747
H24 4.815 -0.058 0.742
H25 2.627 1.396 -1.885
H26 0.205 1.774 -1.620

SMILES: COCOCc1ccc(C)cc1

atom x y z
F1 -4.195 1.296 0.325
C2 -3.161 0.454 0.492
C3 -3.337 -0.884 0.186
C4 -2.258 -1.746 0.350
C5 -1.038 -1.275 0.827
C6 0.118 -2.213 1.023
O7 1.332 -1.633 0.511
C8 1.496 -1.567 -0.809
S9 0.589 -2.316 -1.934
C10 2.639 -0.631 -1.121
C11 2.232 0.772 -0.771
C12 1.330 1.563 -1.428
C13 1.108 2.805 -0.774
C14 1.843 2.932 0.371
S15 2.801 1.543 0.654
C16 -0.896 0.080 1.125
C17 -1.959 0.958 0.954
H18 -4.290 -1.228 -0.186
H19 -2.363 -2.789 0.088
H20 0.337 -2.369 2.076
H21 -0.064 -3.170 0.536
H22 2.878 -0.710 -2.176
H23 3.510 -0.933 -0.536
H24 0.835 1.255 -2.337
H25 0.436 3.569 -1.137
H26 1.883 3.767 1.049
H27 0.057 0.458 1.471
H28 -1.863 2.011 1.169

SMILES: Fc1ccc(COC(=S)Cc2cccs2)cc1

atom x y z
O1 -0.030 1.116 3.774
C2 -0.503 1.265 2.684
O3 -1.775 1.598 2.436
C4 0.274 1.041 1.389
N5 0.441 -0.370 1.289
O6 1.116 -0.655 0.074
C7 0.294 -1.250 -0.864
C8 -1.018 -1.633 -0.630
C9 -1.735 -2.227 -1.669
C10 -1.155 -2.433 -2.912
C11 0.164 -2.039 -3.124
C12 0.893 -1.445 -2.106
O13 1.546 1.694 1.474
C14 1.571 2.955 1.011
F15 1.338 3.018 -0.303
F16 2.758 3.466 1.253
F17 0.642 3.721 1.599
H18 -2.217 1.683 3.291
H19 -0.281 1.398 0.525
H20 1.078 -0.688 2.013
H21 -1.466 -1.476 0.337
H22 -2.758 -2.529 -1.493
H23 -1.721 -2.892 -3.708
H24 0.628 -2.192 -4.088
H25 1.916 -1.130 -2.252

SMILES: O=C(O)[C@H](NOc1ccccc1)OC(F)(F)F

atom x y z
C1 -0.278 -1.380 -2.891
C2 -0.910 -1.937 -1.863
C3 -1.662 -1.178 -0.809
C4 -3.149 -1.419 -0.938
O5 -3.783 -0.985 0.236
C6 -5.185 -1.074 0.129
O7 -1.475 0.228 -0.909
C8 -0.355 0.760 -0.379
C9 0.693 0.114 0.151
C10 1.862 0.784 0.722
C11 2.738 0.042 1.521
C12 3.861 0.620 2.093
C13 4.133 1.970 1.871
C14 5.292 2.577 2.453
N15 6.230 3.068 2.924
C16 3.274 2.725 1.066
C17 2.159 2.136 0.498
H18 0.227 -1.987 -3.627
H19 -0.250 -0.306 -3.013
H20 -0.925 -3.016 -1.752
H21 -1.356 -1.505 0.190
H22 -3.518 -0.871 -1.813
H23 -3.331 -2.488 -1.103
H24 -5.603 -0.742 1.075
H25 -5.504 -2.103 -0.063
H26 -5.560 -0.434 -0.674
H27 -0.403 1.840 -0.426
H28 0.704 -0.967 0.182
H29 2.531 -1.005 1.700
H30 4.526 0.034 2.711
H31 3.495 3.767 0.883
H32 1.525 2.735 -0.141

SMILES: C=C[C@H](COC)O/C=C/c1ccc(C#N)cc1